Geometry of C[C@@H]1[C@@H](C=O)CC[C@]1(C)/N=N/c1nc(F)cn1C, C12H17FN4O, computed (gas phase, Å, at the energy minimum):

35
C[C@@H]1[C@@H](C=O)CC[C@]1(C)/N=N/c1nc(F)cn1C C12H17FN4O
N 3.5043 -0.3098 0.6395
H -2.9300 -0.7467 1.4158
C 3.7494 1.8360 0.6046
C -2.0642 -0.0840 1.3722
H -1.8741 -2.6137 0.2608
N 1.1532 -0.4649 0.4593
H 4.3505 -2.0354 -0.1747
H -0.6192 -1.1921 -2.4542
C -1.1230 -0.6180 0.2848
H -4.0182 2.6322 -1.0646
F 4.2540 3.0586 0.6111
C 3.7477 -1.7391 0.6805
H -3.4882 1.5637 1.2127
C -0.9921 -0.1854 -2.2647
C 4.4653 0.6676 0.6860
C -0.9090 -2.1150 0.3426
C 2.3058 0.3221 0.5371
N 2.4299 1.6413 0.5126
O -4.2239 0.9226 -2.0924
H -0.2682 -2.4608 -0.4666
C -2.4729 1.3164 0.9004
H 4.2683 -1.9977 1.5994
C -1.8294 -0.1330 -0.9989
C -2.3289 1.2708 -0.6469
H -1.5918 2.0198 -0.9497
H 2.7912 -2.2479 0.6462
H -1.8069 2.0683 1.3143
H -1.5932 -0.0793 2.3547
C -3.6190 1.6341 -1.3259
H 5.5147 0.4585 0.7689
H -0.4434 -2.4080 1.2828
H -1.5941 0.1126 -3.1219
H -0.1373 0.4878 -2.1929
N 0.0974 0.1946 0.3952
H -2.7048 -0.7757 -1.1280

Rotational constants (GHz): 0.786, 0.215, 0.193